Bond strengths of C#CCN(S)C(=O)O, computed (gas phase, 298.15 K, some bonds left out, machine-learned potential, ±1.9 kJ/mol):

| bond | radicals formed | bond dissociation enthalpy (kJ/mol) |
| --- | --- | --- |
| C-H | [C]#CCN(S)C(=O)O + [H] | 558 |
| C-C | [C]#C + [CH2]N(S)C(=O)O | 496 |
| C-O | C#CCN(S)[C]=O + [OH] | 452 |
| C-H | C#C[CH]N(S)C(=O)O + [H] | 358 |
| C-N | C#CC[N]S + O=[C]O | 340 |
| S-H | C#CCN([S])C(=O)O + [H] | 310 |
| N-S | C#CC[N]C(=O)O + [SH] | 291 |
| C-N | C#C[CH2] + O=C(O)[N]S | 246 |